**Proton affinities, computed (gas phase, 298.15 K, machine-learned potential, ±0.5 kcal/mol)**

**N#CC1CCN(C(F)(F)F)C(=O)C1**

ion formed: atom | proton affinity (kcal/mol)
N#CC1CCN(C(F)(F)F)C(=[OH+])C1: O | 199.1
[NH+]#CC1CCN(C(F)(F)F)C(=O)C1: N | 182.9

**N#CC1CCN(C(N)=O)C(=O)C1**

N#CC1CCN(C(N)=[OH+])C(=O)C1: O | 210.2
N#CC1CCN(C(N)=O)C(=[OH+])C1: O | 204.0
[NH+]#CC1CCN(C(N)=O)C(=O)C1: N | 186.7

**N#CC1CCN(C2CC2)C(=O)C1**

N#CC1CCN(C2CC2)C(=[OH+])C1: O | 217.8
[NH+]#CC1CCN(C2CC2)C(=O)C1: N | 189.4

**N#CC1CCN(CN)C(=O)C1**

N#CC1CCN(C[NH3+])C(=O)C1: N | 223.4
N#CC1CCN(CN)C(=[OH+])C1: O | 221.2
[NH+]#CC1CCN(CN)C(=O)C1: N | 191.1